Binding of pairs of molecules, computed (isolated molecules, best geometry found, against the relaxed molecules far apart, ±0.1 kcal/mol)

| pair | energy gained on contact (kcal/mol) | closest contact |
| --- | --- | --- |
| CCCC(=O)O with c1ccoc1 | 6.6 | H···O 1.88 Å |

23
CCCC(=O)O and c1ccoc1, energy gained on contact 6.6 kcal/mol
C -3.5563 0.7986 -0.0496
C -3.2298 -0.1541 1.0917
C -2.2315 -1.2259 0.6860
C -0.8469 -0.6859 0.4489
O -0.4467 0.3909 0.8222
O -0.0769 -1.5593 -0.2135
H -2.6625 1.3239 -0.3824
H -4.2875 1.5438 0.2593
H -3.9711 0.2561 -0.9003
H -4.1418 -0.6434 1.4353
H -2.8258 0.4046 1.9356
H -2.5495 -1.7509 -0.2156
H -2.1323 -1.9873 1.4630
H 0.8068 -1.1622 -0.3067
C 3.8036 1.4684 -0.4492
C 4.5076 0.3924 -1.0850
C 3.6614 -0.6617 -1.0906
O 2.4781 -0.3216 -0.5023
C 2.5851 0.9859 -0.1164
H 4.1611 2.4652 -0.2656
H 5.5065 0.4053 -1.4817
H 3.7347 -1.6708 -1.4498
H 1.7138 1.3879 0.3668